Conformers of OCC1=CCC[C@H]1c1ccco1, computed (gas phase, atoms numbered as in the SMILES, hydrogens last, machine-learned potential, ±0.1 kcal/mol):

| conformer | shape | ΔE (kcal/mol) |
| --- | --- | --- |
| 1 | H13-O1-C2-C3 74°; O1-C2-C3-C4 122°; C6-C7-C8-C9 13° | 0.00 |
| 2 | H13-O1-C2-C3 -58°; O1-C2-C3-C4 121°; C6-C7-C8-C9 -133° | 0.47 |
| 3 | H13-O1-C2-C3 57°; O1-C2-C3-C4 4°; C6-C7-C8-C9 -121° | 0.94 |
| 4 | H13-O1-C2-C3 -41°; O1-C2-C3-C4 -97°; C6-C7-C8-C9 -115° | 1.08 |
| 5 | H13-O1-C2-C3 171°; O1-C2-C3-C4 128°; C6-C7-C8-C9 -128° | 1.24 |